Electron affinities of radicals, computed (isolated molecules, 298.15 K, machine-learned potential, ±0.6 kcal/mol)

| radical | anion | electron affinity (kcal/mol) |
| --- | --- | --- |
| CN=CC([NH])=O | CN=CC([NH-])=O | 67.6 |
| C[N]c1cccc(C(N)=O)c1 | C[N-]c1cccc(C(N)=O)c1 | 44.2 |
| CNc1cccc(C([NH])=O)c1 | CNc1cccc(C([NH-])=O)c1 | 68.0 |
| CO[CH]C(=O)C=CCCc1ccccc1 | CO[CH-]C(=O)C=CCCc1ccccc1 | 39.5 |
| CCOc1ncc2ccc(C)cc2c1B([O])O | CCOc1ncc2ccc(C)cc2c1B([O-])O | 72.9 |
| CSCNC[S] | CSCNC[S-] | 50.1 |
| O=C([CH]OC(F)(F)F)C(=O)C[N+](=O)[O-] | O=C([CH-]OC(F)(F)F)C(=O)C[N+](=O)[O-] | 74.7 |
| [NH]C(=O)CNc1cccc(N)c1 | [NH-]C(=O)CNc1cccc(N)c1 | 77.3 |
| NC(=O)[CH]Nc1cccc(N)c1 | NC(=O)[CH-]Nc1cccc(N)c1 | 32.5 |
| NC(=O)C[N]c1cccc(N)c1 | NC(=O)C[N-]c1cccc(N)c1 | 45.3 |
| [NH]c1cccc(NCC(N)=O)c1 | [NH-]c1cccc(NCC(N)=O)c1 | 42.6 |
| [O]C(=O)CCC(=O)c1ccc(C(F)(F)F)cc1 | O=C([O-])CCC(=O)c1ccc(C(F)(F)F)cc1 | 90.7 |
| O=C(O)[CH]CC(=O)c1ccc(C(F)(F)F)cc1 | O=C(O)[CH-]CC(=O)c1ccc(C(F)(F)F)cc1 | 58.9 |
| O=C(O)C[CH]C(=O)c1ccc(C(F)(F)F)cc1 | O=C(O)C[CH-]C(=O)c1ccc(C(F)(F)F)cc1 | 75.8 |
| CCC1=C[N]c2cc(C=O)ccc21 | CCc1c[n-]c2cc(C=O)ccc12 | 66.2 |
| FCC1=CN=C[N]1 | FCc1cnc[n-]1 | 66.4 |
| [CH2]C(=O)C1CC(C(C)(C)CC(=O)O)C1 | [CH2-]C(=O)C1CC(C(C)(C)CC(=O)O)C1 | 47.1 |
| CC(=O)[C]1CC(C(C)(C)CC(=O)O)C1 | CC(=O)[C-]1CC(C(C)(C)CC(=O)O)C1 | 39.6 |
| CC(=O)C1CC(C(C)(C)[CH]C(=O)O)C1 | CC(=O)C1CC(C(C)(C)[CH-]C(=O)O)C1 | 46.4 |
| CC(=O)C1CC(C(C)(C)CC([O])=O)C1 | CC(=O)C1CC(C(C)(C)CC(=O)[O-])C1 | 82.4 |